## Bond lengths and angles, computed (isolated molecules, atoms numbered as in the SMILES, hydrogens last)

### O=C(CCc1ccccc1)OO

bond	length (Å)
O1=C2	1.208
C2-C3	1.500
C3-C4	1.531
C4-C5	1.505
C5:C6	1.395
C6:C7	1.389
C7:C8	1.391
C8:C9	1.390
C9:C10	1.391
C2-O11	1.344
O11-O12	1.438
C10:C5	1.394

angle	value (degrees)
O1-C2-C3	126.6
O1-C2-O11	122.2
C3-C2-O11	111.2
C2-C3-C4	111.1
C3-C4-C5	112.0
C4-C5-C6	120.3
C4-C5-C10	120.8
C6-C5-C10	118.8
C5-C6-C7	120.8
C6-C7-C8	120.0
C7-C8-C9	119.7
C8-C9-C10	120.2
C9-C10-C5	120.6
C2-O11-O12	110.5

### O=C(CF)OO

bond	length (Å)
O1=C2	1.206
C2-C3	1.507
C3-F4	1.367
C2-O5	1.334
O5-O6	1.437

angle	value (degrees)
O1-C2-C3	123.3
O1-C2-O5	123.8
C3-C2-O5	112.9
C2-C3-F4	112.6
C2-O5-O6	110.0